Geometry, calculated (isolated molecules, Å, at the energy minimum)

46
C14H24N2O4S2
H -3.2524 -1.2366 -3.4874
H -1.4173 -3.3879 -1.9093
H 0.3116 2.7618 -0.6221
H -1.4727 0.6578 2.7860
C 0.5472 -1.0106 1.2883
N -1.5867 -0.3367 2.9540
C -1.1118 -0.6595 -1.2431
C -1.8530 1.2748 0.0311
C 2.2540 3.4265 -0.0017
S 0.3462 2.4648 2.2799
H 1.0760 0.7640 -1.8609
H 2.0567 2.1517 -2.3235
C -0.1055 -1.7007 -1.6604
H -3.7241 2.1371 -0.5446
H 0.8577 -1.4867 -1.1971
O -0.4389 -2.5068 3.1878
H 2.7047 0.9552 -1.2033
H 0.0367 -1.6388 -2.7403
C -0.5230 -3.1378 -1.3461
C -2.2906 -0.5513 -1.9909
O 0.4675 -4.0673 -1.7499
H 1.9982 1.0884 1.2576
C 1.2637 2.3119 -0.3281
O 0.6895 -0.3979 3.8733
H 1.8910 4.0930 0.7750
C -0.9066 0.2704 -0.2024
C 2.0124 -1.4047 1.3984
H 2.4503 4.0151 -0.8970
C -3.0019 1.3576 -0.7409
H 0.7601 1.6695 3.2746
O -2.4480 -1.4489 -3.0090
H -0.7588 -3.2606 -0.2839
H 3.2036 3.0034 0.3336
C 1.0245 1.4104 0.8950
S -0.1618 -1.1215 2.9766
H 1.2293 -3.9675 -1.1765
H -1.6879 1.9882 0.8226
H -4.1332 0.4882 -2.3539
N 0.2859 0.2108 0.5724
H -0.0030 -1.8006 0.7868
H -2.2691 -0.7682 2.3461
C -3.2358 0.4369 -1.7506
H 2.4673 -1.3973 0.4085
C 1.7984 1.4897 -1.4976
H 2.5640 -0.7339 2.0525
H 2.0859 -2.4056 1.8204
SMILES: CC(C)[C@@H](S)N(c1cccc(O)c1CCO)[C@@H](C)S(N)(=O)=O

46
C14H24N2O4S2
H 1.3318 -2.4226 0.9510
O 3.0150 0.0159 -3.3379
H -3.2891 -1.5847 0.0166
H -0.8802 -0.0004 -2.9571
H 0.2064 3.3017 2.4270
N -0.1899 -2.6472 2.6784
H -0.4415 2.2483 3.6844
H 4.1042 -2.0283 -2.3060
H -0.8762 1.7290 -3.3694
H -0.8607 3.1851 0.0934
S -1.5877 -1.9537 2.1825
S 1.1518 0.3383 2.7608
C -1.0380 1.6965 1.6562
H 3.3281 -3.2325 -0.2649
N -0.1432 -0.2805 0.3597
H -2.9816 0.0538 0.5949
C -1.5850 2.4456 0.4423
H -2.4930 2.9807 0.7202
H -0.0035 0.1754 -5.0283
H -1.4979 3.4022 2.8773
H 0.1251 1.5801 -1.2445
C 2.5450 -0.5811 -2.2092
H 0.3448 -2.0214 3.2699
H -0.9310 -2.1276 -0.0205
H -1.8263 1.7840 -0.3859
C -2.5761 -0.7638 0.0064
C 0.7065 1.1310 -2.0410
H -0.3880 -3.5511 3.0851
C -1.2225 -1.2392 0.5387
H -1.8107 1.0525 2.0685
H 1.4352 1.8744 -2.3733
H -2.4368 -0.4257 -1.0189
C 3.2420 -1.6934 -1.7483
C 0.9972 -0.7722 -0.3695
C 2.8013 -2.3565 -0.6163
O 0.5399 0.5872 -4.3559
H 0.8594 1.4568 0.7042
O -2.4855 -3.0399 1.9279
C 0.1598 0.8234 1.2504
O -1.9724 -0.9021 3.0740
C 1.6816 -1.9040 0.0718
C 1.4210 -0.0906 -1.5259
H 2.2605 0.3433 -3.8502
C -0.6641 2.7164 2.7287
H 2.1684 -0.1590 2.0446
C -0.2441 0.8560 -3.1916
SMILES: CC(C)[C@@H](S)N(c1cccc(O)c1CCO)[C@H](C)S(N)(=O)=O

32
C11H12N8S
H -2.0227 2.3893 1.2560
N -0.5495 -2.4456 -0.1082
H -3.6661 5.1377 -1.6274
C -1.3964 2.8668 -2.0520
H 1.7559 -3.6217 -0.0014
H -3.6112 4.2652 0.6927
H 2.7229 -2.7746 -1.2048
C -2.9881 4.3311 -1.3794
C 2.6189 -2.9723 -0.1385
C 2.3921 -1.9930 2.1652
H 3.2985 -2.5029 2.4870
C 2.4729 -1.6905 0.6733
H 3.3469 -1.0599 0.4917
C -2.0962 2.8197 0.2672
H 1.5453 -2.6429 2.3870
H 2.2798 -1.0838 2.7548
N 0.1813 1.4203 -2.8592
C 0.2617 0.9096 -1.5824
N -0.7022 -1.0672 1.6260
H 3.5080 -3.5080 0.1912
C -1.6487 -2.6630 0.5997
C -2.9546 3.8349 -0.0493
N -0.0029 -1.4478 0.5692
N -0.4064 1.3013 -0.5327
H 1.2643 0.1006 0.8250
C 1.2765 -0.8243 0.2529
N -2.2441 3.8771 -2.3602
S 1.4106 -0.4077 -1.4987
H -2.3714 -3.4165 0.3480
C -1.2798 2.3120 -0.7672
N -0.6342 2.3936 -3.0859
N -1.7611 -1.8378 1.6605
SMILES: CC(C)[C@@H](Sc1nnc2ncccc2n1)n1ncnn1

53
C15H29ClN4OSSi2
O -2.4273 -3.2680 1.2945
C 1.7957 0.5035 2.3694
H 1.5459 2.0586 0.9530
C -2.5654 -0.9458 1.4775
H -0.8742 -2.3300 -3.2103
H 2.7170 -2.0291 -0.9280
Si 0.3769 1.1443 -1.6025
H 2.0131 -3.4933 -0.2210
H -1.9329 -3.7424 -1.3779
C -0.3430 -2.1330 1.7282
H 0.7763 -2.8349 -2.6050
H 3.1946 1.2359 -0.7146
H 3.4989 -0.1786 0.2896
H 2.0816 -0.5494 2.4337
C -0.2693 -2.6621 -2.3764
H -3.7269 3.1493 1.9775
H 2.4962 0.4891 -2.7462
H -0.2972 0.5947 0.5920
N -2.1384 0.1890 1.9737
H -2.7062 2.5635 3.2866
H 2.5222 1.0711 2.9520
H -2.0638 1.4724 -1.3020
N -0.6046 -2.0683 -1.0848
C 1.7736 0.9880 0.9213
C -2.8456 2.5556 2.2058
C -0.8842 -3.4883 -1.3174
N -4.2046 0.7952 1.1403
C 3.1639 0.8574 0.3063
H -1.7322 -0.0445 -2.1286
H 2.7986 -2.3118 0.8147
C -1.8231 -2.2404 1.4986
H -1.6329 1.4913 -3.0115
H 1.2517 0.9546 -3.9009
Cl 0.3107 -3.7020 2.2596
C -3.0972 1.1437 1.7631
H -1.7865 3.2008 0.5847
H -0.8514 2.6146 1.7800
Si 0.5393 -1.5429 0.1043
H 1.1990 -0.6339 -3.1489
H -0.2645 -4.2215 -0.8151
H 0.2478 3.4635 -0.6681
H 0.8179 0.6194 2.8396
S -4.1162 -0.8070 0.7794
H 0.5410 3.4653 -2.4037
H 1.8623 3.1355 -1.2884
N -1.6755 3.1715 1.5903
H 3.8852 1.4281 0.8921
H -0.1606 -1.4105 2.5202
C 0.8000 2.9659 -1.4677
C 2.1713 -2.4248 -0.0691
C -1.4304 1.0003 -2.0578
C 1.4312 0.4152 -2.9686
C 0.6421 0.3253 0.0864
SMILES: CC(C)[C@@H]([Si](C)(C)C)[Si@@](C)([C@H](Cl)C(=O)c1nc(CN)ns1)N1CC1

48
C17H29NO
H -0.8483 -4.6298 -0.6633
H 2.8531 -0.7869 0.7518
C -0.9353 -1.4809 0.2781
C -2.5451 0.3751 -0.0857
H 0.1885 0.0398 2.9900
H 1.3595 3.1039 1.2911
O -0.4359 -2.1159 1.3791
C -0.7970 -3.6747 -0.1717
H -2.6811 0.0045 -1.1060
N 1.5605 1.0699 1.6972
H -0.2204 -0.4827 -2.0280
C -0.3518 -3.4407 1.0850
H 1.5635 -0.8985 2.4170
C 1.4134 0.7254 0.2792
C 3.0566 -0.3411 -1.3223
H 3.7245 -1.1975 -1.4394
C -3.5786 -0.3004 0.8120
C 1.2258 0.9447 -2.6388
H -1.6050 -2.2016 -1.6651
C 2.2937 -0.1509 -2.6291
H -2.2024 2.4044 -0.8371
H -2.5460 2.3080 0.8918
C -1.1833 -2.3996 -0.6958
H 1.8044 -1.0939 -2.8940
H 0.9219 1.0986 -3.6763
H 1.6452 1.8975 -2.3043
H -0.2901 1.8680 -0.1682
H -3.8406 2.0871 -0.2822
H 1.9493 1.5434 -0.2137
C -0.0105 0.8232 -0.3233
H -4.5889 -0.0982 0.4566
H 1.8011 0.3642 3.6282
H 0.0280 -4.0728 1.8657
H 3.0183 0.0515 -3.4212
H -1.0759 0.2423 1.4471
C 2.1913 -0.5472 -0.0803
C 1.0403 2.3734 2.0354
C 1.2521 0.0951 2.7237
H -3.4993 0.0856 1.8308
H -0.0589 2.4119 2.1029
C -1.1188 0.0010 0.3824
C -0.0286 0.5755 -1.8406
H -0.8826 1.1152 -2.2561
H 1.4372 2.6779 3.0048
H 1.5289 -1.4038 -0.2230
C -2.7887 1.8810 -0.0842
H 3.6969 0.5291 -1.1482
H -3.4407 -1.3798 0.8479
SMILES: CC(C)[C@@H](c1ccco1)[C@@H]1CCCCC[C@@H]1N(C)C

48
C17H29NO
H 3.6094 -2.9674 0.1468
C 1.1680 2.5578 -2.0831
H 2.1429 1.2596 0.9698
C -1.0831 0.7595 -0.2051
H -2.5176 -4.4529 -0.0924
C 2.1320 -1.4201 0.4593
C -3.0144 2.1930 -0.0311
H 2.8318 -0.6436 0.1418
H 1.5293 -2.2991 2.3471
C -0.8999 -2.9688 -0.6194
C 2.5923 -2.7319 -0.1663
H -3.5054 2.9300 0.6017
H -0.6353 3.1741 -1.0875
C -1.9717 1.4516 1.9499
H 3.2058 -1.7545 2.2961
C 1.9375 1.6298 -1.1364
C -0.2984 -2.0455 0.1749
H -1.0427 1.3865 2.5090
C -0.3528 2.5354 -1.9245
C 0.7437 -1.0097 -0.0875
C -1.7617 -3.0995 1.4271
H -2.4979 0.4880 2.0360
H -2.8775 2.6379 -1.0131
H 1.9031 -0.5814 2.4643
C -1.8544 -3.6577 0.1973
H -2.5825 2.2186 2.4221
H -1.7301 -0.1334 -0.1623
H -3.6858 1.3247 -0.1333
H -0.7965 2.9793 -2.8178
N -1.7351 1.8338 0.5641
H 0.1076 0.2424 1.4824
H -0.3712 0.3835 -2.2003
O -0.8184 -2.1178 1.4368
H -2.2641 -3.2779 2.3597
H 2.0348 0.6459 -1.5987
H 1.4333 2.2958 -3.1103
H 0.8935 2.4169 0.5903
H 1.9458 -3.5561 0.1369
C 0.2724 0.3744 0.4144
C 2.1902 -1.5144 1.9804
H 1.5079 3.5852 -1.9343
C -0.9594 1.1485 -1.6881
H 0.8425 -0.9889 -1.1764
C 1.3374 1.4728 0.2653
H -0.6917 -3.1294 -1.6628
H 2.5773 -2.6789 -1.2562
H -1.9489 1.0974 -2.1414
H 2.9579 2.0067 -1.0453
SMILES: CC(C)[C@@H](c1ccco1)[C@H]1CCCCC[C@@H]1N(C)C